# Calculated conformers (gas phase, atoms numbered as in the SMILES, hydrogens last, from a machine-learned potential, ±0.004 eV)

## COC(=O)[C@H](O)C[S@](C)=O

conformer	shape	ΔE (eV)
1	C1-O2-C3-O4 11°; O2-C3-C5-O6 174°; C3-C5-O6-H15 8°; C3-C5-C7-S8 54°; C5-C7-S8-C9 80°; hydrogen bond O6-H···O4 2.01 Å	0.000
2	C1-O2-C3-O4 -5°; O2-C3-C5-O6 -18°; C3-C5-O6-H15 -47°; C3-C5-C7-S8 71°; C5-C7-S8-C9 98°; hydrogen bond O6-H···O10 2.06 Å	0.030
3	C1-O2-C3-O4 -1°; O2-C3-C5-O6 10°; C3-C5-O6-H15 -77°; C3-C5-C7-S8 61°; C5-C7-S8-C9 168°; hydrogen bond O6-H···O10 1.96 Å	0.052
4	C1-O2-C3-O4 1°; O2-C3-C5-O6 -5°; C3-C5-O6-H15 178°; C3-C5-C7-S8 -165°; C5-C7-S8-C9 79°; hydrogen bond O6-H···O10 1.93 Å	0.067
5	C1-O2-C3-O4 1°; O2-C3-C5-O6 -170°; C3-C5-O6-H15 -72°; C3-C5-C7-S8 56°; C5-C7-S8-C9 168°; hydrogen bond O6-H···O10 2.01 Å	0.079

## COC(=O)[C@H](O)C[SiH3]

conformer	shape	ΔE (eV)
1	C1-O2-C3-O4 1°; O2-C3-C5-O6 -171°; C3-C5-O6-H13 -9°; C3-C5-C7-Si8 173°; hydrogen bond O6-H···O4 2.06 Å	0.000
2	C1-O2-C3-O4 0°; O2-C3-C5-O6 173°; C3-C5-O6-H13 14°; C3-C5-C7-Si8 66°; hydrogen bond O6-H···O4 2.06 Å	0.004
3	C1-O2-C3-O4 2°; O2-C3-C5-O6 -172°; C3-C5-O6-H13 -7°; C3-C5-C7-Si8 -65°; hydrogen bond O6-H···O4 2.06 Å	0.013
4	C1-O2-C3-O4 -1°; O2-C3-C5-O6 -24°; C3-C5-O6-H13 36°; C3-C5-C7-Si8 74°	0.084
5	C1-O2-C3-O4 1°; O2-C3-C5-O6 33°; C3-C5-O6-H13 -48°; C3-C5-C7-Si8 -59°	0.108

18
COC(=O)[C@H](O)C[SiH3] conformer 1, 0.000 eV
C -0.48 1.65 2.68
O 0.03 1.25 1.40
C -0.87 0.67 0.61
O -2.03 0.49 0.90
C -0.27 0.22 -0.71
O -1.30 -0.19 -1.57
C 0.74 -0.90 -0.50
Si 1.35 -1.64 -2.12
H -0.84 0.79 3.23
H -1.29 2.36 2.55
H 0.36 2.11 3.19
H 0.24 1.08 -1.15
H -2.11 -0.21 -1.04
H 1.60 -0.52 0.07
H 0.28 -1.69 0.10
H 0.33 -2.50 -2.74
H 1.70 -0.54 -3.04
H 2.56 -2.44 -1.85

18
COC(=O)[C@H](O)C[SiH3] conformer 2, 0.004 eV
C -1.88 1.22 1.69
O -0.58 0.76 1.29
C -0.26 1.03 0.03
O -0.97 1.63 -0.75
C 1.13 0.56 -0.35
O 1.33 0.75 -1.73
C 1.38 -0.91 0.01
Si 0.31 -2.10 -0.98
H -2.64 0.74 1.09
H -1.94 2.30 1.56
H -1.97 0.95 2.73
H 1.83 1.19 0.22
H 0.61 1.32 -2.03
H 2.43 -1.13 -0.19
H 1.21 -1.06 1.07
H -1.08 -1.60 -1.00
H 0.79 -2.26 -2.36
H 0.33 -3.41 -0.32

18
COC(=O)[C@H](O)C[SiH3] conformer 3, 0.013 eV
C 1.75 -1.91 0.34
O 0.75 -0.89 0.55
C -0.41 -1.10 -0.06
O -0.66 -2.07 -0.73
C -1.38 0.04 0.16
O -2.64 -0.34 -0.34
C -0.89 1.33 -0.49
Si 0.69 2.11 0.17
H 1.39 -2.86 0.71
H 1.97 -1.99 -0.72
H 2.62 -1.58 0.89
H -1.46 0.19 1.24
H -2.52 -1.17 -0.81
H -1.69 2.06 -0.36
H -0.80 1.17 -1.57
H 0.74 2.01 1.64
H 1.90 1.49 -0.40
H 0.68 3.53 -0.22

18
COC(=O)[C@H](O)C[SiH3] conformer 4, 0.084 eV
C -1.17 -1.94 -1.89
O -1.15 -0.67 -1.21
C -0.64 -0.72 0.03
O -0.26 -1.73 0.56
C -0.70 0.65 0.70
O -0.73 1.71 -0.23
C 0.50 0.85 1.61
Si 2.08 1.16 0.64
H -1.78 -2.64 -1.34
H -1.60 -1.74 -2.87
H -0.16 -2.33 -1.98
H -1.62 0.63 1.29
H -1.25 1.43 -0.98
H 0.62 -0.03 2.24
H 0.31 1.70 2.27
H 2.20 2.56 0.20
H 3.24 0.84 1.50
H 2.11 0.27 -0.54

## COC(=O)[C@H](O)Cc1ccc(C(F)(F)F)cc1

conformer	shape	ΔE (eV)
1	C1-O2-C3-O4 2°; O2-C3-C5-O6 -178°; C3-C5-O6-H22 -2°; C3-C5-C7-C8 53°; C5-C7-C8-C9 -100°; hydrogen bond O6-H···O4 2.04 Å	0.000
2	C1-O2-C3-O4 2°; O2-C3-C5-O6 -179°; C3-C5-O6-H22 -1°; C3-C5-C7-C8 52°; C5-C7-C8-C9 77°; hydrogen bond O6-H···O4 2.04 Å	0.001
3	C1-O2-C3-O4 2°; O2-C3-C5-O6 -179°; C3-C5-O6-H22 0°; C3-C5-C7-C8 51°; C5-C7-C8-C9 -103°; hydrogen bond O6-H···O4 2.03 Å	0.001
4	C1-O2-C3-O4 3°; O2-C3-C5-O6 -152°; C3-C5-O6-H22 -27°; C3-C5-C7-C8 -61°; C5-C7-C8-C9 102°; hydrogen bond O6-H···O4 2.17 Å	0.071
5	C1-O2-C3-O4 -2°; O2-C3-C5-O6 14°; C3-C5-O6-H22 -30°; C3-C5-C7-C8 60°; C5-C7-C8-C9 -93°	0.073

## COC(=O)C[C@H](O)C(C)=O

conformer	shape	ΔE (eV)
1	C1-O2-C3-O4 0°; O2-C3-C5-C6 167°; C3-C5-C6-O7 63°; C5-C6-O7-H17 -57°; C5-C6-C8-C9 149°; hydrogen bond O7-H···O4 2.05 Å	0.000
2	C1-O2-C3-O4 -1°; O2-C3-C5-C6 -131°; C3-C5-C6-O7 65°; C5-C6-O7-H17 -133°; C5-C6-C8-C9 -52°; hydrogen bond O7-H···O10 1.97 Å	0.008